Reaction thermochemistry, computed (isolated molecules, 298.15 K, machine-learned potential, ±3 kJ/mol)

{"reaction": "Nc1ccnc(C(=O)O)c1 + nitric acid (O[N+](=O)[O-]) ⇌ Nc1cc(C(=O)O)nc([N+](=O)[O-])c1 + water (O)", "type": "nitration of the aromatic ring with nitric acid", "delta_h_kj_per_mol": -116}
{"reaction": "Nc1ccnc(C(=O)O)c1 ⇌ Nc1ccncc1 + carbon dioxide (O=C=O)", "type": "loss of carbon dioxide", "delta_h_kj_per_mol": -6}
{"reaction": "Nc1ccnc(C2CC2)c1 + chlorine (ClCl) ⇌ Nc1ccnc(C2CC2)c1Cl + hydrogen chloride (Cl)", "type": "chlorination of the aromatic ring", "delta_h_kj_per_mol": -123}
{"reaction": "Nc1ccnc(C2CC2)c1 + hydrogen ([H][H]) ⇌ CC(C)c1cc(N)ccn1", "type": "opening of the three-membered ring with hydrogen", "delta_h_kj_per_mol": -149}
{"reaction": "Nc1ccnc(C=O)c1 + methanol (CO) ⇌ COC(O)c1cc(N)ccn1", "type": "addition of methanol to the carbonyl group", "delta_h_kj_per_mol": -46}
{"reaction": "Nc1ccnc(C=O)c1 + hydrogen ([H][H]) ⇌ Nc1ccnc(CO)c1", "type": "hydrogenation of the C=O bond", "delta_h_kj_per_mol": -72}